Enthalpies of isomers (calculated, gas phase, 298.15 K, from a machine-learned potential, ±1.2 kJ/mol):

C11H20BrF3N2O2S

isomer	enthalpy above the lowest of these (kJ/mol)
NCCCO[C@H]1S[C@@H](COC(F)(F)F)CNC[C@@H]1CBr	0
NCCCO[C@H]1S[C@H](COC(F)(F)F)CNC[C@@H]1CBr	1
NCCCO[C@H]1S[C@@H](COC(F)(F)F)CNC[C@H]1CBr	7
NCCCO[C@H]1S[C@H](COC(F)(F)F)CNC[C@H]1CBr	3

C13H11FO

isomer	enthalpy above the lowest of these (kJ/mol)
CC#C[C@H](C=O)/C=C\c1ccc(F)cc1	7
CC#C[C@H](C=O)/C=C/c1ccc(F)cc1	0